Reaction thermochemistry, calculated (isolated molecules, 298.15 K, from a machine-learned potential, ±0.6 kcal/mol)

reaction	type	ΔH (kcal/mol)
CC1(N)CCOC1 + OCCl = NC1(C(O)Cl)CCOC1 + C (methane)	reverse of the exchange of groups with methane	-11.2
NC1(C(=O)Cl)CCOC1 + [H][H] (hydrogen) = NC1(C(O)Cl)CCOC1	reverse of the loss of hydrogen from the alcohol	-16.0
NC1(CNO)CC1 = NC1(C=NO)CC1 + [H][H] (hydrogen)	reverse of the hydrogenation of the C=N bond	13.2
CCC(N)C=NO = NC1(C=NO)CC1 + [H][H] (hydrogen)	reverse of the opening of the three-membered ring with hydrogen	33.1
NC1(CC(O)Cl)CC2(S)CCCC2S1 + Cl (hydrogen chloride) = NC1(CCO)CC2(S)CCCC2S1 + ClCl (chlorine)	reverse of the chlorination of a saturated carbon	31.2
C=CC1(N)CC2(S)CCCC2S1 + O (water) = NC1(CCO)CC2(S)CCCC2S1	reverse of the loss of water	-11.3